Conformers, calculated (isolated molecules, atoms numbered as in the SMILES, hydrogens last, from a machine-learned potential, ±0.004 eV)

c1ccc(Cc2ccc([C@@H]3CO3)o2)cc1

| conformer | shape | ΔE (eV) |
| --- | --- | --- |
| 1 | C3-C4-C5-C6 91°; C4-C5-C6-C7 0°; C8-C9-C10-C11 58° | 0.000 |
| 2 | C3-C4-C5-C6 -49°; C4-C5-C6-C7 111°; C8-C9-C10-C11 59° | 0.014 |
| 3 | C3-C4-C5-C6 -98°; C4-C5-C6-C7 -111°; C8-C9-C10-C11 61° | 0.019 |
| 4 | C3-C4-C5-C6 106°; C4-C5-C6-C7 -105°; C8-C9-C10-C11 60° | 0.025 |

2-phenoxyfuran, c1ccc(Oc2ccco2)cc1

| conformer | shape | ΔE (eV) |
| --- | --- | --- |
| 1 | C3-C4-O5-C6 9°; C4-O5-C6-C7 -108° | 0.000 |
| 2 | C3-C4-O5-C6 77°; C4-O5-C6-C7 5° | 0.041 |

c1coc(-c2ccc(-c3ccco3)o2)c1

| conformer | shape | ΔE (eV) |
| --- | --- | --- |
| 1 | O3-C4-C5-C6 0°; C7-C8-C9-C10 -180° | 0.000 |
| 2 | O3-C4-C5-C6 0°; C7-C8-C9-C10 0° | 0.070 |
| 3 | O3-C4-C5-C6 180°; C7-C8-C9-C10 0° | 0.153 |